Computed bond dissociation enthalpy by substituent (isolated molecules, 298.15 K, from a machine-learned potential, ±0.5 kcal/mol):

substituent,molecule,product,bond dissociation enthalpy (kcal/mol)
hydroxy,OCC(S)CO,OC[C](S)CO + [H],94.8
isopropyl,CC(C)CC(S)CO,CC(C)C[C](S)CO + [H],93.3
mercapto,OCC(S)CS,OC[C](S)CS + [H],92.6
4-methoxyphenyl,COc1ccc(CC(S)CO)cc1,COc1ccc(C[C](S)CO)cc1 + [H],93.8
trifluoromethyl,OCC(S)CC(F)(F)F,OC[C](S)CC(F)(F)F + [H],93.5

substituent,molecule,product,bond dissociation enthalpy (kcal/mol)
acetamido,CC(=O)CNC(=O)C(N)NC(C)=O,CC(=O)CNC(=O)[C](N)NC(C)=O + [H],81.8
ethynyl,C#CC(N)C(=O)NCC(C)=O,C#C[C](N)C(=O)NCC(C)=O + [H],71.6
hydroxymethyl,CC(=O)CNC(=O)C(N)CO,CC(=O)CNC(=O)[C](N)CO + [H],87.3
trifluoromethyl,CC(=O)CNC(=O)C(N)C(F)(F)F,CC(=O)CNC(=O)[C](N)C(F)(F)F + [H],82.8
carboxy,CC(=O)CNC(=O)C(N)C(=O)O,CC(=O)CNC(=O)[C](N)C(=O)O + [H],77.9

substituent,molecule,product,bond dissociation enthalpy (kcal/mol)
chloro,CC(=O)NCNC(=O)NCCl,[CH2]NC(C)=O + [NH]C(=O)NCCl,91.3
nitro,CC(=O)NCNC(=O)NC[N+](=O)[O-],[CH2]NC(C)=O + [NH]C(=O)NC[N+](=O)[O-],92.1
methylsulfonyl,CC(=O)NCNC(=O)NCS(C)(=O)=O,[CH2]NC(C)=O + CS(=O)(=O)CNC([NH])=O,92.4
methoxy,COCNC(=O)NCNC(C)=O,COCNC([NH])=O + [CH2]NC(C)=O,90.9
H,CNC(=O)NCNC(C)=O,CNC([NH])=O + [CH2]NC(C)=O,89.5